Bond dissociation enthalpy by substituent, calculated (gas phase, 298.15 K, ±0.4 kcal/mol)

substituent: molecule; product; bond dissociation enthalpy (kcal/mol)
isopropyl: CC(C)CC(C)CN; C[CH]CC(C)C + [CH2]N; 80.0
ethyl: CCCC(C)CN; C[CH]CCC + [CH2]N; 80.1
methyl: CCC(C)CN; C[CH]CC + [CH2]N; 80.1
aminomethyl: CC(CN)CCN; C[CH]CCN + [CH2]N; 80.1
H: CC(C)CN; C[CH]C + [CH2]N; 80.5
trifluoromethyl: CC(CN)CC(F)(F)F; C[CH]CC(F)(F)F + [CH2]N; 81.2
chloromethyl: CC(CN)CCCl; C[CH]CCCl + [CH2]N; 81.3
phenyl: CC(CN)Cc1ccccc1; C[CH]Cc1ccccc1 + [CH2]N; 81.7
acetyl: CC(=O)CC(C)CN; C[CH]CC(C)=O + [CH2]N; 82.5
trifluoromethoxy: CC(CN)COC(F)(F)F; C[CH]COC(F)(F)F + [CH2]N; 82.5
acetoxy: CC(=O)OCC(C)CN; C[CH]COC(C)=O + [CH2]N; 82.9
carbamoyl: CC(CN)CC(N)=O; C[CH]CC(N)=O + [CH2]N; 83.0